Effects of one substituent (calculated, gas phase, 298.15 K, machine-learned potential, ±0.6 kcal/mol)

Bond dissociation enthalpy

{"substituent": "trimethylsilyl", "molecule": "C[Si](C)(C)c1ccc(-c2ccc(Cl)cc2)s1", "product": "C[Si](C)(C)c1c[c]c(-c2ccc(Cl)cc2)s1 + [H]", "bond_dissociation_enthalpy_kcal_per_mol": 114.6}
{"substituent": "acetoxy", "molecule": "CC(=O)Oc1ccc(-c2ccc(Cl)cc2)s1", "product": "CC(=O)Oc1c[c]c(-c2ccc(Cl)cc2)s1 + [H]", "bond_dissociation_enthalpy_kcal_per_mol": 114.7}
{"substituent": "tert-butyl", "molecule": "CC(C)(C)c1ccc(-c2ccc(Cl)cc2)s1", "product": "CC(C)(C)c1c[c]c(-c2ccc(Cl)cc2)s1 + [H]", "bond_dissociation_enthalpy_kcal_per_mol": 114.8}
{"substituent": "H", "molecule": "2-(4-chlorophenyl)thiophene, Clc1ccc(-c2cccs2)cc1", "product": "Clc1ccc(-c2[c]ccs2)cc1 + [H]", "bond_dissociation_enthalpy_kcal_per_mol": 114.8}
{"substituent": "methyl", "molecule": "Cc1ccc(-c2ccc(Cl)cc2)s1", "product": "Cc1c[c]c(-c2ccc(Cl)cc2)s1 + [H]", "bond_dissociation_enthalpy_kcal_per_mol": 114.8}
{"substituent": "mercapto", "molecule": "Sc1ccc(-c2ccc(Cl)cc2)s1", "product": "Sc1c[c]c(-c2ccc(Cl)cc2)s1 + [H]", "bond_dissociation_enthalpy_kcal_per_mol": 114.9}
{"substituent": "cyano", "molecule": "N#Cc1ccc(-c2ccc(Cl)cc2)s1", "product": "N#Cc1c[c]c(-c2ccc(Cl)cc2)s1 + [H]", "bond_dissociation_enthalpy_kcal_per_mol": 115.9}

Hydrolysis of the C(=O)-O bond with O

{"substituent": "2-oxopropyl", "molecule": "CC(=O)CCOC(=O)CCF", "product": "CC(=O)CCO + O=C(O)CCF", "reaction_enthalpy_kcal_per_mol": 2.7}
{"substituent": "aminomethyl", "molecule": "NCCOC(=O)CCF", "product": "NCCO + O=C(O)CCF", "reaction_enthalpy_kcal_per_mol": 2.9}
{"substituent": "cyanomethyl", "molecule": "N#CCCOC(=O)CCF", "product": "N#CCCO + O=C(O)CCF", "reaction_enthalpy_kcal_per_mol": 3.0}
{"substituent": "vinyl", "molecule": "C=CCOC(=O)CCF", "product": "C=CCO + O=C(O)CCF", "reaction_enthalpy_kcal_per_mol": 3.9}
{"substituent": "silyl", "molecule": "O=C(CCF)OC[SiH3]", "product": "O=C(O)CCF + OC[SiH3]", "reaction_enthalpy_kcal_per_mol": 5.0}
{"substituent": "H", "molecule": "COC(=O)CCF", "product": "CO + O=C(O)CCF", "reaction_enthalpy_kcal_per_mol": 5.0}